Electron affinities of radicals (calculated, isolated molecules, 298.15 K, machine-learned potential, ±0.5 kcal/mol)

{"radical": "CC(C)c1cnccc1[O]", "anion": "CC(C)c1cnccc1[O-]", "electron_affinity_kcal_per_mol": 68.2}
{"radical": "CC(C)c1cnccc1[S]", "anion": "CC(C)c1cnccc1[S-]", "electron_affinity_kcal_per_mol": 66.7}